## Computed heats of reaction (gas phase, 298.15 K, from a machine-learned potential, ±3 kJ/mol)

reaction	type	heat of reaction (kJ/mol)	ΔG (kJ/mol)
CC(=O)NCCc1cccc(CO)c1 + C = CCc1cccc(CO)c1 + CNC(C)=O	exchange of groups with methane	27.2	9.0
C=CC(=C=O)C[Si](C)(C)C + C=C = C[Si](C)(C)CC1=CCCCC1=O	Diels-Alder reaction with ethylene	-217.9	-158.7
O=C(OCBr)c1cccc(C(F)(F)F)c1 + O = O=C(O)c1cccc(C(F)(F)F)c1 + OCBr	hydrolysis of the C(=O)-O bond	2.7	-5.6
ONc1c[nH]cn1 + ClCl = ONc1c[nH]c(Cl)n1 + Cl	chlorination of the aromatic ring	-113.9	-112.0